**Calculated enthalpies of isomers (isolated molecules, 298.15 K)**

**C9H18N2O (±2 kJ/mol)**

isomer: ΔH relative to the lowest isomer listed (kJ/mol)
CO/C(CN(C)C)=N/CC1CC1: 290.1
CC(=O)N[C@H]1CCC[C@H]1N(C)C: 76.7
CN[C@H]1C[C@@]2(C)COC[C@H]2CN1: 153.2
CC(C)C1CCN(C(N)=O)CC1: 0.0
CN(C)[C@H]1CCC(=O)[C@@H](CN)C1: 134.0

**C3H6N2Si (±1.2 kJ/mol)**

N#C[C@H]1N[C@@H]1[SiH3]: 83.1
N#CC(=N)C[SiH3]: 0.0
N#CN1C[C@H]1[SiH3]: 114.0

**C6H5F3O5 (±3 kJ/mol)**

CC(=O)OC(=O)CC(=O)OC(F)(F)F: 25.7
O=C(O)CC(=O)C(=O)COC(F)(F)F: 98.9
O=C(CCC(=O)C(=O)O)OC(F)(F)F: 30.4
O=C(O)CC(=O)OC(=O)CC(F)(F)F: 0.0

**C10H11NO4 (±1 kJ/mol)**

CO/C=C\[C@H](O)c1ccc([N+](=O)[O-])cc1: 7.4
CO/C=C/[C@H](O)c1ccc([N+](=O)[O-])cc1: 0.0